A relaxed molecule: calculated positions (Å); atoms in no particular order

atom x y z
C1 -0.879 -1.055 -2.473
H2 -0.656 -1.526 1.274
C3 -0.150 0.295 0.247
H4 3.476 0.347 1.866
C5 -1.529 2.146 0.887
Cl6 -1.942 -1.614 -3.715
H7 -0.942 0.001 -2.273
C8 -1.903 0.126 1.861
C9 2.500 0.350 1.405
C10 -0.489 1.637 0.117
C11 -0.091 -1.924 -1.838
N12 -2.235 1.415 1.752
H13 -0.113 -2.978 -2.073
C14 1.009 -0.278 -0.528
H15 1.125 0.284 -1.462
C16 2.310 -0.234 0.224
H17 1.696 0.841 1.935
H18 -1.808 3.188 0.803
H19 -2.488 -0.454 2.564
C20 -0.878 -0.476 1.143
H21 3.130 -0.724 -0.285
H22 0.046 2.281 -0.568
O23 0.808 -1.652 -0.862

Bonds of each atom but hydrogen, with their lengths:
C1: Cl6 1.728, H7 1.077, C11 1.334
C3: C10 1.390, C14 1.507, C20 1.388
C5: C10 1.391, N12 1.335, H18 1.082
Cl6: C1 1.728
C8: N12 1.336, H19 1.083, C20 1.389
C9: H4 1.079, C16 1.331, H17 1.081
C10: C3 1.390, C5 1.391, H22 1.082
C11: C1 1.334, H13 1.080, O23 1.355
N12: C5 1.335, C8 1.336
C14: C3 1.507, H15 1.096, C16 1.503, O23 1.428
C16: C9 1.331, C14 1.503, H21 1.082
C20: H2 1.081, C3 1.388, C8 1.389
O23: C11 1.355, C14 1.428

Double bonds: C1=C11, C9=C16
Aromatic bonds: C3:C10, C3:C20, C5:C10, C5:N12, C8:N12, C8:C20

SMILES: C=C[C@@H](O/C=C/Cl)c1ccncc1

Atoms in the order of the SMILES: C9, C16, C14, O23, C11, C1, Cl6, C3, C10, C5, N12, C8, C20